## Effects of one substituent (calculated, isolated molecules, 298.15 K, ±0.6 kcal/mol)

### Bond dissociation enthalpy

substituent: molecule | product | bond dissociation enthalpy (kcal/mol)
trimethylsilyl: C[Si](C)(C)CSSCc1cccs1 | C[Si](C)(C)C[S] + [S]Cc1cccs1 | 67.0
dimethylamino: CN(C)CSSCc1cccs1 | CN(C)C[S] + [S]Cc1cccs1 | 68.4
hydroxymethyl: OCCSSCc1cccs1 | OCC[S] + [S]Cc1cccs1 | 68.7
isopropyl: CC(C)CSSCc1cccs1 | CC(C)C[S] + [S]Cc1cccs1 | 68.7
formyl: O=CCSSCc1cccs1 | O=CC[S] + [S]Cc1cccs1 | 69.0
phenoxy: c1ccc(OCSSCc2cccs2)cc1 | [S]COc1ccccc1 + [S]Cc1cccs1 | 70.1
4-methoxyphenyl: COc1ccc(CSSCc2cccs2)cc1 | COc1ccc(C[S])cc1 + [S]Cc1cccs1 | 71.1
4-nitrophenyl: O=[N+]([O-])c1ccc(CSSCc2cccs2)cc1 | O=[N+]([O-])c1ccc(C[S])cc1 + [S]Cc1cccs1 | 71.5

### Proton affinity

substituent: molecule | product | proton affinity (kcal/mol)
nitro: CSCC(=O)OC[N+](=O)[O-] | CSCC(=[OH+])OC[N+](=O)[O-] | 188.3
cyano: CSCC(=O)OCC#N | CSCC(=[OH+])OCC#N | 193.1
bromo: CSCC(=O)OCBr | CSCC(=[OH+])OCBr | 197.2
formyl: CSCC(=O)OCC=O | CSCC(=[OH+])OCC=O | 198.9
carboxy: CSCC(=O)OCC(=O)O | CSCC(=[OH+])OCC(=O)O | 202.9
acetoxy: CSCC(=O)OCOC(C)=O | CSCC(=[OH+])OCOC(C)=O | 205.9
amino: CSCC(=O)OCN | CSCC(=[OH+])OCN | 206.6
cyclopropyl: CSCC(=O)OCC1CC1 | CSCC(=[OH+])OCC1CC1 | 207.3